Computed positions (Å), relaxed molecules. Atoms in the order of the SMILES, hydrogens last

C=C[C@@H](CCl)N/C=C/CC(=O)O

Angles: C1–C2–C3 124°, C2–C3–C4 107°, C2–C3–N6 111°, C4–C3–N6 109°, C3–C4–Cl5 112°, C3–N6–C7 119°, N6–C7–C8 127°, C7–C8–C9 121°, C8–C9–C10 112°, C9–C10–O11 126°, C9–C10–O12 112°, O11–C10–O12 122°

24
C=C[C@@H](CCl)N/C=C/CC(=O)O
C 0.018 2.716 0.670
C -0.620 2.034 -0.278
C -1.449 0.806 -0.010
C -2.903 1.250 0.047
Cl -4.007 -0.121 0.365
N -1.291 -0.174 -1.063
C -0.139 -0.952 -1.096
C 0.997 -0.744 -0.419
C 2.188 -1.642 -0.596
C 2.502 -2.404 0.664
O 2.473 -3.599 0.794
O 2.828 -1.574 1.681
H 0.566 3.618 0.443
H 0.017 2.379 1.700
H -0.602 2.365 -1.311
H -1.171 0.388 0.967
H -3.043 1.965 0.850
H -3.210 1.690 -0.898
H -2.124 -0.724 -1.203
H -0.206 -1.785 -1.786
H 1.098 0.081 0.270
H 3.073 -1.057 -0.854
H 2.013 -2.374 -1.381
H 2.995 -2.140 2.445

C#CC/C=N\OC(=O)CC#N

Angles: C1–C2–C3 178°, C2–C3–C4 112°, C3–C4–N5 126°, C4–N5–O6 108°, N5–O6–C7 113°, O6–C7–O8 127°, O6–C7–C9 110°, O8–C7–C9 123°, C7–C9–C10 115°, C9–C10–N11 180°

17
C#CC/C=N\OC(=O)CC#N
C 3.223 -2.841 0.508
C 2.298 -2.081 0.389
C 1.201 -1.129 0.244
C 1.698 0.284 0.113
N 0.981 1.324 -0.057
O -0.384 0.917 -0.100
C -1.231 1.956 -0.298
O -0.941 3.102 -0.426
C -2.667 1.454 -0.322
C -2.820 0.003 -0.322
N -2.948 -1.146 -0.325
H 4.030 -3.522 0.614
H 0.588 -1.376 -0.624
H 0.529 -1.189 1.103
H 2.759 0.490 0.160
H -3.144 1.877 -1.204
H -3.171 1.874 0.549

CCCC(=S)B(O)O

Angles: C1–C2–C3 112°, C2–C3–C4 110°, C3–C4–S5 122°, C3–C4–B6 119°, S5–C4–B6 118°, C4–B6–O7 121°, C4–B6–O8 118°, O7–B6–O8 121°

17
CCCC(=S)B(O)O
C 2.030 0.599 1.470
C 1.089 0.558 0.276
C -0.378 0.462 0.717
C -1.275 0.354 -0.475
S -2.125 1.621 -1.047
B -1.377 -1.033 -1.250
O -2.100 -1.153 -2.386
O -0.719 -2.102 -0.730
H 1.807 1.451 2.112
H 3.067 0.683 1.150
H 1.934 -0.307 2.069
H 1.210 1.456 -0.332
H 1.329 -0.297 -0.358
H -0.642 1.339 1.309
H -0.495 -0.433 1.333
H -2.509 -0.304 -2.601
H -0.845 -2.893 -1.258